Heats of reaction (computed, isolated molecules, 298.15 K, from a machine-learned potential, ±4 kJ/mol)

| reaction | type | reaction enthalpy (kJ/mol) | ΔG (kJ/mol) |
| --- | --- | --- | --- |
| C=Cn1c(OC(F)(F)F)cc(C(=C)[Si](C)(C)C)c1C + O = C=C(c1cc(OC(F)(F)F)n(CCO)c1C)[Si](C)(C)C | reverse of the loss of water | -40.9 | 6.7 |
| C=C(c1c(Cl)c(OC(F)(F)F)n(CCO)c1C)[Si](C)(C)C + Cl = C=C(c1cc(OC(F)(F)F)n(CCO)c1C)[Si](C)(C)C + ClCl | reverse of the chlorination of the aromatic ring | 104.3 | 102.5 |
| Cc1cc2ccc([Si](C)(C)C)cc2cc1C(CO)N(C)C = C=C(c1cc2cc([Si](C)(C)C)ccc2cc1C)N(C)C + O | reverse of the addition of water to the C=C bond | 4.3 | -45.6 |
| Cc1cc2ccc([Si](C)(C)C)cc2cc1C(CBr)N(C)C = C=C(c1cc2cc([Si](C)(C)C)ccc2cc1C)N(C)C + Br | reverse of the addition of hydrogen bromide to the C=C bond | 32.6 | -15.0 |
| C=C(C)c1ccc(B(O)OCCN)c(S)c1CO + FCF = C=C(c1ccc(B(O)OCCN)c(S)c1CO)C(F)F + C | reverse of the exchange of groups with methane | -31.0 | -24.3 |
| C=C(c1cc([N+](=O)[O-])c(B(O)OCCN)c(S)c1CO)C(F)F + O = C=C(c1ccc(B(O)OCCN)c(S)c1CO)C(F)F + O[N+](=O)[O-] | reverse of the nitration of the aromatic ring with nitric acid | 122.9 | 115.0 |
| CC(C)(C)C(Br)(CBr)c1cnc2ccccc2n1 = C=C(c1cnc2ccccc2n1)C(C)(C)C + BrBr | reverse of the addition of bromine to the C=C bond | 98.2 | 47.3 |
| CC(C)(C)C(CCl)c1cnc2ccccc2n1 = C=C(c1cnc2ccccc2n1)C(C)(C)C + Cl | reverse of the addition of hydrogen chloride to the C=C bond | 58.6 | 13.9 |
| C=C(CN)c1nnn[nH]1 + CC(F)F = C=C(c1nnn[nH]1)C(N)C(F)F + C | reverse of the exchange of groups with methane | -5.6 | 5.3 |
| C=Cc1nnn[nH]1 + CC(N)C(F)F = C=C(c1nnn[nH]1)C(N)C(F)F + C | reverse of the exchange of groups with methane | -24.9 | -11.5 |
| NS(=O)(=O)C(CCl)c1nonc1S = C=C(c1nonc1S)S(N)(=O)=O + Cl | reverse of the addition of hydrogen chloride to the C=C bond | 60.9 | 15.2 |
| NS(=O)(=O)C(CO)c1nonc1S = C=C(c1nonc1S)S(N)(=O)=O + O | reverse of the addition of water to the C=C bond | 41.2 | -8.3 |
| C=CC#CN(C#Cc1cnncn1)c1nnc(C(Cl)c2ccc[nH]2)o1 + Cl = C=CC#CN(C#Cc1cnncn1)c1nnc(Cc2ccc[nH]2)o1 + ClCl | reverse of the chlorination of a saturated carbon | 108.2 | 104.5 |
| CC(Cl)C#CN(C#Cc1cnncn1)c1nnc(Cc2ccc[nH]2)o1 = C=CC#CN(C#Cc1cnncn1)c1nnc(Cc2ccc[nH]2)o1 + Cl | reverse of the addition of hydrogen chloride to the C=C bond | 52.3 | 3.8 |
| C=CC=C + CC1(B(O)O)SCC(C(F)F)C1Cl = C=CC(=C)C1(B(O)O)SCC(C(F)F)C1Cl + C | reverse of the exchange of groups with methane | -22.0 | -11.8 |
| C=CC(CBr)C1(B(O)O)SCC(C(F)F)C1Cl = C=CC(=C)C1(B(O)O)SCC(C(F)F)C1Cl + Br | reverse of the addition of hydrogen bromide to the C=C bond | 44.5 | -0.8 |
| C=C(CC)C1NCNc2c1nnc(NC)c2OC(F)(F)F = C=CC(=C)C1NCNc2c1nnc(NC)c2OC(F)(F)F + [H][H] | reverse of the hydrogenation of the C=C bond | 118.1 | 82.0 |
| C=CC + C=CC1NCNc2c1nnc(NC)c2OC(F)(F)F = C=CC(=C)C1NCNc2c1nnc(NC)c2OC(F)(F)F + C | reverse of the exchange of groups with methane | -32.2 | -22.3 |
| C=CC(=NO)C1(C(C)C(Cl)c2cccs2)CNC(Br)(Br)C1 = C=CC(=NO)C1(C(C)=Cc2cccs2)CNC(Br)(Br)C1 + Cl | reverse of the addition of hydrogen chloride to the C=C bond | 31.9 | -15.6 |
| C=CC(=NO)C1(C(C)=Cc2cccs2)CNC(Br)(Br)C1Cl + Cl = C=CC(=NO)C1(C(C)=Cc2cccs2)CNC(Br)(Br)C1 + ClCl | reverse of the chlorination of a saturated carbon | 94.9 | 94.8 |
| C=CC(O)(C#N)C1(OC(N)=O)C(N)(NC)C1(NC(C)=O)OCNN = C=CC(=O)C1(OC(N)=O)C(N)(NC)C1(NC(C)=O)OCNN + C#N | reverse of the addition of hydrogen cyanide to the carbonyl group | 16.5 | -38.7 |
| C=CC(=O)C1(OC(N)=O)C(N)(NC)C1(NC=O)OCNN + CC = C=CC(=O)C1(OC(N)=O)C(N)(NC)C1(NC(C)=O)OCNN + C | reverse of the exchange of groups with methane | -53.7 | -53.5 |